Geometry, computed (gas phase, Å, at the energy minimum)

14
C6H5N3
H -0.9600 1.9462 -1.9273
H 1.3274 -0.4209 2.2068
N -1.6423 -0.7565 3.1794
C 0.4534 -1.0696 -1.4870
C -0.1353 -0.0302 -2.1901
C -0.7111 -0.3439 2.6332
H -0.2983 -0.0875 -3.2550
H 0.7723 -1.9765 -1.9834
N -0.3055 1.1691 -0.1389
C 0.2621 0.1078 0.4335
C -0.5002 1.0876 -1.4563
H 0.6160 1.2103 2.2268
N 0.6597 -1.0117 -0.1700
C 0.4619 0.1759 1.9284

Structure: N#CCc1ncccn1

24
C12H7N3O2
H -0.2936 1.5113 3.5398
C -1.1502 -0.4460 3.3275
C -0.4572 -0.9964 -1.7648
N 0.9026 0.1562 -3.3372
C 1.3027 0.9051 -2.3085
N -1.8848 -0.6116 5.8082
C 0.0431 -0.1682 -0.7567
O 2.6269 2.0309 -3.9419
H 0.4135 1.6418 1.1606
H 2.1309 1.3175 -4.3759
H -1.2149 -2.2624 0.4819
H -1.9080 -2.3933 2.8342
C 0.0121 -0.7958 -3.0499
C -0.4937 0.6949 2.8617
C -1.4105 -1.5100 2.4627
C 2.2972 2.0011 -2.6465
O 2.7374 2.7624 -1.8377
C -0.3719 -0.2839 0.6581
C -1.5552 -0.5331 4.7009
H -0.3323 -1.4041 -3.8749
C -0.1034 0.7708 1.5347
C -1.0224 -1.4241 1.1353
H -1.1943 -1.7583 -1.5677
N 0.9262 0.7951 -1.0440

Structure: N#Cc1ccc(-c2ccnc(C(=O)O)n2)cc1

22
C11H7N3S
N -0.2687 3.6709 -1.0055
C -0.1097 1.0507 -0.1945
H 0.0470 4.2837 -3.3952
C 0.2385 -3.0745 0.8344
H -0.8936 -2.5902 2.5926
N 0.0561 1.3532 -1.4869
C 0.6709 -1.2570 -0.6812
C -0.5684 -0.8689 1.3499
C -0.4516 -2.2090 1.6841
C -0.0331 2.6395 -1.8197
H 1.3298 -3.2741 -1.0037
H -0.4503 1.8351 1.7997
C -0.3478 2.0495 0.7481
C -0.0050 -0.3795 0.1698
H -1.1208 -0.2111 2.0050
S 0.1890 2.9613 -3.5291
C 0.7986 -2.5963 -0.3519
N 0.4747 -5.5784 1.4635
C 0.3686 -4.4603 1.1812
H 1.0924 -0.8724 -1.5975
C -0.4190 3.3513 0.2801
H -0.5977 4.1766 0.9570

Structure: N#Cc1ccc(-c2ccnc(S)n2)cc1